# Calculated isomers (isolated molecules, 298.15 K, machine-learned potential, ±0.2 kcal/mol)

## C12H24N2O

isomer	relative enthalpy (kcal/mol)
CN[C@]12CCNC[C@H]1CC[C@H](C(C)C)O2	0.3
CN[C@]12CCNC[C@@H]1CC[C@H](C(C)C)O2	4.8
CN[C@]12CCNC[C@@H]1CC[C@@H](C(C)C)O2	0.0
CN[C@]12CCNC[C@H]1CC[C@@H](C(C)C)O2	3.9

## C11H10ClN

isomer	relative enthalpy (kcal/mol)
Cl/C=C/C=C/C=C\c1ccncc1	2.5
Cl/C=C/C=C\C=C/c1ccncc1	4.0
Cl/C=C/C=C/C=C/c1ccncc1	0.0
Cl/C=C/C=C\C=C\c1ccncc1	1.5